## Reaction enthalpies from bond strengths, calculated (gas phase, 298.15 K, bond dissociation enthalpies in kcal/mol, from a machine-learned potential, ±0.6 kcal/mol)

C=Cc1cnccc1OC(C)=O + ClCl → C=Cc1cncc(Cl)c1OC(C)=O + Cl
Broken: C-H in C=Cc1cnccc1OC(C)=O 113.9, Cl-Cl in ClCl 57.8
Formed: C-Cl in C=Cc1cncc(Cl)c1OC(C)=O 96.4, H-Cl in Cl 103.0
ΔH = 171.7 - 199.4 = -27.7 kcal/mol